Dissociation curves (calculated, gas phase, molecules kept rigid in the shapes that they have in contact, zero with the same shapes far apart, ±0.004 eV):

**C[C@@H](O)[C@@H](O)F and c1ccncc1, H···N**

distance (Å): energy (eV)
1.44: -0.166
1.64: -0.426
1.84: -0.483
2.04: -0.454
2.24: -0.394
2.54: -0.297
2.84: -0.218
3.34: -0.128
3.84: -0.077
4.84: -0.032
5.84: -0.014
7.84: -0.005

**C=CCC1C=C1 and O, C···O**

2.81: -0.116
3.01: -0.158
3.21: -0.167
3.41: -0.161
3.61: -0.147
3.91: -0.122
4.21: -0.096
4.71: -0.061
5.21: -0.037
6.21: -0.013
7.21: -0.005
9.21: -0.001

**[OH3+] and ClCl, H···Cl**

1.54: -0.148
1.74: -0.510
1.94: -0.588
2.14: -0.547
2.34: -0.468
2.64: -0.347
2.94: -0.252
3.44: -0.152
3.94: -0.097
4.94: -0.046
5.94: -0.022
7.94: -0.008

**OC/C=C/S and C=O, H···O**

1.57: -0.115
1.77: -0.252
1.97: -0.282
2.17: -0.267
2.37: -0.235
2.67: -0.185
2.97: -0.143
3.47: -0.094
3.97: -0.062
4.97: -0.029
5.97: -0.014
7.97: -0.005

**CC(C)[C@@H](C)Br and CN, Br···N**

3.20: -0.113
3.40: -0.181
3.60: -0.197
3.80: -0.188
4.00: -0.167
4.30: -0.132
4.60: -0.101
5.10: -0.063
5.60: -0.040
6.60: -0.018
7.60: -0.009
9.60: -0.003

**C=C(O)CN and c1ccccc1, C···C**

2.98: -0.124
3.18: -0.215
3.38: -0.236
3.58: -0.224
3.78: -0.198
4.08: -0.156
4.38: -0.119
4.88: -0.075
5.38: -0.048
6.38: -0.021
7.38: -0.011
9.38: -0.004